# Calculated conformers (gas phase, atoms numbered as in the SMILES, hydrogens last, ±0.1 kcal/mol)

## CC(=O)O/N=C/C(C)C

conformer: shape, relative energy (kcal/mol)
1: C1-C2-O4-N5 0°; C2-O4-N5-C6 -179°; N5-C6-C7-C8 -119°, 0.00
2: C1-C2-O4-N5 0°; C2-O4-N5-C6 -180°; N5-C6-C7-C8 -123°, 0.13
3: C1-C2-O4-N5 180°; C2-O4-N5-C6 179°; N5-C6-C7-C8 119°, 0.22
4: C1-C2-O4-N5 -180°; C2-O4-N5-C6 -177°; N5-C6-C7-C8 2°, 0.32
5: C1-C2-O4-N5 -180°; C2-O4-N5-C6 -180°; N5-C6-C7-C8 119°, 0.45

## CO[C@H]1CCC[C@H](C)C1

1: C1-O2-C3-C4 163°; O2 on C3 equatorial; C8 on C7 axial, 0.00
2: C1-O2-C3-C4 -67°; O2 on C3 equatorial; C8 on C7 axial, 2.10
3: C1-O2-C3-C4 65°, 3.79
4: C1-O2-C3-C4 172°, 4.02
5: C1-O2-C3-C4 171°, 4.20

## CC(=O)N[C@H]1C=CCOO1

1: C1-C2-N4-C5 170°; C2-N4-C5-C6 145°, 0.00
2: C1-C2-N4-C5 171°; C2-N4-C5-C6 147°, 0.08
3: C1-C2-N4-C5 -17°; C2-N4-C5-C6 166°, 1.50
4: C1-C2-N4-C5 171°; C2-N4-C5-C6 149°, 2.07
5: C1-C2-N4-C5 -163°; C2-N4-C5-C6 -26°, 4.48